Computed reaction enthalpies from bond strengths (isolated molecules, 298.15 K, bond dissociation enthalpies in kJ/mol, ±2 kJ/mol)

C#CCC(N)C(=O)O + O → NO + C#CCCC(=O)O: ΔH 174.2 kJ/mol
  broken: N-C in C#CCC(N)C(=O)O 342.8, O-H in O 496.4
  formed: N-O in NO 265.9, C-H in C#CCCC(=O)O 399.1

C=CCC(C=C)OC=C + [H][H] → C=CCOC=C + C=CC: ΔH -29.8 kJ/mol
  broken: C-C in C=CCC(C=C)OC=C 247.1, H-H in [H][H] 435.4
  formed: C-H in C=CCOC=C 346.7, C-H in C=CC 365.6

CCC(=O)NCC(C)C + CCl → CC(=O)NCC(C)C + CCCl: ΔH -9.1 kJ/mol
  broken: C-C in CCC(=O)NCC(C)C 364.3, C-Cl in CCl 349.7
  formed: C-C in CC(=O)NCC(C)C 368.9, C-Cl in CCCl 354.2

C#CCC1C=C1[SiH3] + BrBr → [SiH3]C1=CC1Br + C#CCBr: ΔH -20.7 kJ/mol
  broken: C-C in C#CCC1C=C1[SiH3] 330.9, Br-Br in BrBr 192.5
  formed: C-Br in [SiH3]C1=CC1Br 307.5, C-Br in C#CCBr 236.6

CS(=O)CCB(O)O + ClCl → O=S(CCl)CCB(O)O + Cl: ΔH -97.9 kJ/mol
  broken: C-H in CS(=O)CCB(O)O 424.9, Cl-Cl in ClCl 242.0
  formed: C-Cl in O=S(CCl)CCB(O)O 333.7, H-Cl in Cl 431.1